**Calculated tautomers (isolated molecules, 298.15 K, ±0.7 kcal/mol)**

tautomer A	tautomer B	ΔH (A to B) (kcal/mol)	ΔG (A to B) (kcal/mol)
COC(=O)c1cccc(C=CCOC(C)=O)c1	C=C(O)OCC=Cc1cccc(C(=O)OC)c1	26.1	26.5